# Computed bond strengths of CC(C)(C)C1=NCCO1 (isolated molecules, 298.15 K, ±0.5 kcal/mol)

bond  radicals formed                             bond dissociation enthalpy (kcal/mol)
C-C   [CH3] (methyl radical) + C[C](C)C1=NCCO1    78.2
C-C   C[C](C)C (tert-butyl radical) + [C]1=NCCO1  105.8
C-H   [CH2]C(C)(C)C1=NCCO1 + [H] (hydrogen atom)  102.8
C-H   CC(C)(C)C1=N[CH]CO1 + [H] (hydrogen atom)   87.7
C-H   CC(C)(C)C1=NC[CH]O1 + [H] (hydrogen atom)   95.0